# Reaction enthalpies from bond strengths (computed, isolated molecules, 298.15 K, bond dissociation enthalpies in kcal/mol, ±0.5 kcal/mol)

C=CCC#CCc1ccccc1 + hydrogen, [H][H] -> propene, C=CC + propargylbenzene, C#CCc1ccccc1: ΔH -5.9 kcal/mol
  broken: C-C in C=CCC#CCc1ccccc1 110.3, H-H in hydrogen, [H][H] 104.1
  formed: C-H in propene, C=CC 87.4, C-H in propargylbenzene, C#CCc1ccccc1 132.9

C=CCCC#COC(F)(F)F + water, O -> OCC#COC(F)(F)F + propene, C=CC: ΔH 14.3 kcal/mol
  broken: C-C in C=CCCC#COC(F)(F)F 64.7, O-H in water, O 118.6
  formed: C-O in OCC#COC(F)(F)F 81.6, C-H in propene, C=CC 87.4

CC#CB(O)O + hydrogen sulfide, S -> methanethiol, CS + dihydroxyborylacetylene, C#CB(O)O: ΔH 9.9 kcal/mol
  broken: C-C in CC#CB(O)O 125.6, S-H in hydrogen sulfide, S 90.9
  formed: C-S in methanethiol, CS 74.4, C-H in dihydroxyborylacetylene, C#CB(O)O 132.2